Bond strengths (calculated, isolated molecules, 298.15 K, ±0.5 kcal/mol)

CC(C)CC(CC=O)Cc1ccccc1:

bond	radicals formed	bond dissociation enthalpy (kcal/mol)
C-C	methyl radical ([CH3]) + C[CH]CC(CC=O)Cc1ccccc1	87.6
C-C	isopropyl radical (C[CH]C) + [CH2]C(CC=O)Cc1ccccc1	87.1
C-C	[CH2]C(C)C + O=CC[CH]Cc1ccccc1	87.3
C-C	CC(C)C[CH]Cc1ccccc1 + [CH2]C=O	81.1
C-C	[CH2]C(Cc1ccccc1)CC(C)C + formyl radical ([CH]=O)	83.5
C-C	CC(C)C[CH]CC=O + benzyl radical ([CH2]c1ccccc1)	75.9
C-C	[CH2]C(CC=O)CC(C)C + phenyl radical ([c]1ccccc1)	103.1
C-H	[CH2]C(C)CC(CC=O)Cc1ccccc1 + hydrogen atom ([H])	101.7
C-H	C[C](C)CC(CC=O)Cc1ccccc1 + hydrogen atom ([H])	95.8
C-H	CC(C)[CH]C(CC=O)Cc1ccccc1 + hydrogen atom ([H])	98.7
C-H	CC(C)C[C](CC=O)Cc1ccccc1 + hydrogen atom ([H])	96.5
C-H	CC(C)CC([CH]C=O)Cc1ccccc1 + hydrogen atom ([H])	89.5
C-H	CC(C)CC(C[C]=O)Cc1ccccc1 + hydrogen atom ([H])	88.7
C-H	CC(C)CC([CH]c1ccccc1)CC=O + hydrogen atom ([H])	88.5
C-H	CC(C)CC(CC=O)Cc1[c]cccc1 + hydrogen atom ([H])	112.0
C-H	CC(C)CC(CC=O)Cc1c[c]ccc1 + hydrogen atom ([H])	112.0
C-H	CC(C)CC(CC=O)Cc1cc[c]cc1 + hydrogen atom ([H])	113.0

CC(C)CC(CC=O)S(C)=O:

bond	radicals formed	bond dissociation enthalpy (kcal/mol)
C-C	methyl radical ([CH3]) + C[CH]CC(CC=O)S(C)=O	88.6
C-C	isopropyl radical (C[CH]C) + [CH2]C(CC=O)S(C)=O	85.7
C-C	[CH2]C(C)C + CS(=O)[CH]CC=O	87.2
C-C	CC(C)C[CH]S(C)=O + [CH2]C=O	79.9
C-C	[CH2]C(CC(C)C)S(C)=O + formyl radical ([CH]=O)	83.0
C-S	CC(C)C[CH]CC=O + C[S]=O	53.2
C-S	CC(C)CC(CC=O)[S]=O + methyl radical ([CH3])	54.2
C-H	[CH2]C(C)CC(CC=O)S(C)=O + hydrogen atom ([H])	101.5
C-H	C[C](C)CC(CC=O)S(C)=O + hydrogen atom ([H])	96.3
C-H	CC(C)[CH]C(CC=O)S(C)=O + hydrogen atom ([H])	97.0
C-H	CC(C)C[C](CC=O)S(C)=O + hydrogen atom ([H])	95.0
C-H	CC(C)CC([CH]C=O)S(C)=O + hydrogen atom ([H])	89.5
C-H	CC(C)CC(C[C]=O)S(C)=O + hydrogen atom ([H])	89.7
C-H	[CH2]S(=O)C(CC=O)CC(C)C + hydrogen atom ([H])	100.2

CC(C)CC(N)CC=O:

bond	radicals formed	bond dissociation enthalpy (kcal/mol)
C-C	methyl radical ([CH3]) + C[CH]CC(N)CC=O	86.7
C-C	isopropyl radical (C[CH]C) + [CH2]C(N)CC=O	87.1
C-C	[CH2]C(C)C + N[CH]CC=O	81.5
C-N	CC(C)C[CH]CC=O + amino radical ([NH2])	86.3
C-C	CC(C)C[CH]N + [CH2]C=O	76.2
C-C	[CH2]C(N)CC(C)C + formyl radical ([CH]=O)	84.6
C-H	[CH2]C(C)CC(N)CC=O + hydrogen atom ([H])	101.6
C-H	C[C](C)CC(N)CC=O + hydrogen atom ([H])	95.7
C-H	CC(C)[CH]C(N)CC=O + hydrogen atom ([H])	99.3
C-H	CC(C)C[C](N)CC=O + hydrogen atom ([H])	90.3
N-H	CC(C)CC([NH])CC=O + hydrogen atom ([H])	100.4
C-H	CC(C)CC(N)[CH]C=O + hydrogen atom ([H])	92.2
C-H	CC(C)CC(N)C[C]=O + hydrogen atom ([H])	89.1

CC(CC=O)B(O)O:

bond	radicals formed	bond dissociation enthalpy (kcal/mol)
C-C	methyl radical ([CH3]) + O=CC[CH]B(O)O	83.2
C-C	C[CH]B(O)O + [CH2]C=O	76.8
C-C	[CH2]C(C)B(O)O + formyl radical ([CH]=O)	85.0
C-B	C[CH]CC=O + O[B]O	101.7
B-O	CC([B]O)CC=O + hydroxyl radical ([OH])	149.2
C-H	[CH2]C(CC=O)B(O)O + hydrogen atom ([H])	99.9
C-H	C[C](CC=O)B(O)O + hydrogen atom ([H])	91.5
C-H	CC([CH]C=O)B(O)O + hydrogen atom ([H])	87.9
C-H	CC(C[C]=O)B(O)O + hydrogen atom ([H])	90.6
O-H	CC(CC=O)B([O])O + hydrogen atom ([H])	115.0

CC(CC=O)C(C)(C)C:

bond	radicals formed	bond dissociation enthalpy (kcal/mol)
C-C	methyl radical ([CH3]) + CC(C)(C)[CH]CC=O	86.9
C-C	C[CH]C(C)(C)C + [CH2]C=O	79.8
C-C	[CH2]C(C)C(C)(C)C + formyl radical ([CH]=O)	83.2
C-C	C[CH]CC=O + tert-butyl radical (C[C](C)C)	82.6
C-C	C[C](C)C(C)CC=O + methyl radical ([CH3])	85.7
C-H	[CH2]C(CC=O)C(C)(C)C + hydrogen atom ([H])	101.6
C-H	C[C](CC=O)C(C)(C)C + hydrogen atom ([H])	96.8
C-H	CC([CH]C=O)C(C)(C)C + hydrogen atom ([H])	89.5
C-H	CC(C[C]=O)C(C)(C)C + hydrogen atom ([H])	89.0
C-H	[CH2]C(C)(C)C(C)CC=O + hydrogen atom ([H])	101.2

CC(CC=O)C(F)(F)F:

bond	radicals formed	bond dissociation enthalpy (kcal/mol)
C-C	methyl radical ([CH3]) + O=CC[CH]C(F)(F)F	91.9
C-C	C[CH]C(F)(F)F + [CH2]C=O	83.5
C-C	[CH2]C(C)C(F)(F)F + formyl radical ([CH]=O)	84.4
C-C	C[CH]CC=O + F[C](F)F	100.0
C-F	CC(CC=O)[C](F)F + fluorine atom ([F])	127.9
C-H	[CH2]C(CC=O)C(F)(F)F + hydrogen atom ([H])	103.1
C-H	C[C](CC=O)C(F)(F)F + hydrogen atom ([H])	100.4
C-H	CC([CH]C=O)C(F)(F)F + hydrogen atom ([H])	92.4
C-H	CC(C[C]=O)C(F)(F)F + hydrogen atom ([H])	90.1